Calculated vibrations of C=C(C)CC(=O)/N=C/[S@@](C)=O, C7H11NO2S (gas phase, harmonic):

Harmonic vibrations (cm^-1): 7, 19, 44, 81, 106, 114, 160, 184, 224, 245, 301, 309, 366, 374, 415, 464, 484, 598, 682, 698, 742, 791, 848, 896, 912, 923, 953, 958, 988, 995, 1042, 1075, 1117, 1133, 1242, 1292, 1300, 1322, 1327, 1422, 1452, 1455, 1470, 1475, 1489, 1502, 1691, 1703, 1783, 3034, 3047, 3058, 3068, 3095, 3133, 3136, 3143, 3159, 3166, 3234
Zero-point energy: 451.3 kJ/mol
Entropy at 298.15 K (vibrations below 60 cm^-1 counted as 60): 481.8 J/(mol K)
Rotational constants (GHz): 1.493, 0.546, 0.483